Calculated positions (pm), relaxed molecules. Atoms in no particular order

22
C11H9FO
H -217.1 -78.6 69.5
C -100.7 -6.0 -159.8
O -71.1 -155.4 266.9
C -1.5 182.3 -266.8
C 100.3 -111.4 109.5
H 328.0 -326.9 304.1
H -144.6 -104.7 -165.5
C 262.7 -264.9 248.0
C -31.6 183.8 -30.6
C 191.5 -193.4 181.2
H 132.0 -61.7 19.2
H 1.1 -207.4 304.6
C -25.5 -95.8 154.4
F 40.4 243.4 -378.8
C -88.5 56.7 -36.0
C -132.2 -12.9 89.7
H -21.4 233.6 65.1
H 56.3 346.4 -143.0
H -166.7 59.7 163.6
H -66.6 8.9 -373.0
C 12.4 247.9 -145.8
C -57.4 56.3 -276.4

Bonds of each atom but hydrogen, with their lengths:
C2: H7 108.2, C15 139.3, C22 139.1
O3: H12 96.6, C13 135.2
C4: F14 134.3, C21 138.3, C22 138.2
C5: C10 142.1, H11 107.8, C13 134.5
C8: H6 106.1, C10 121.0
C9: C15 139.4, H17 108.4, C21 139.0
C10: C5 142.1, C8 121.0
C13: O3 135.2, C5 134.5, C16 149.8
F14: C4 134.3
C15: C2 139.3, C9 139.4, C16 150.2
C16: H1 109.2, C13 149.8, C15 150.2, H19 109.2
C21: C4 138.3, C9 139.0, H18 107.9
C22: C2 139.1, C4 138.2, H20 108.0

Double bond: C5=C13
Triple bond: C8#C10
Aromatic bonds: C2:C15, C2:C22, C4:C21, C4:C22, C9:C15, C9:C21

SMILES: C#C/C=C(\O)Cc1ccc(F)cc1

Atoms in the order of the SMILES: C8, C10, C5, C13, O3, C16, C15, C9, C21, C4, F14, C22, C2


22
C9H8FNO3
C 151.3 302.2 -27.9
C -50.1 -11.0 -64.8
F 333.5 354.0 110.7
H 313.9 113.7 202.0
C 241.9 264.9 69.7
C 57.4 209.0 -69.4
H -234.1 -157.6 -172.5
H -14.0 236.5 -145.8
N -290.1 -261.5 -0.4
C 52.6 80.1 -14.6
C -78.8 -136.1 -25.4
O -251.8 -330.6 93.9
H -111.1 27.5 -145.4
C 241.1 138.7 126.3
H 155.1 401.6 -69.8
C 146.3 46.4 84.0
H -66.0 -273.2 104.6
H -142.4 -307.6 -137.4
O -405.1 -228.9 -21.0
C -183.9 -215.6 -96.2
O -10.5 -200.7 72.6
H 145.2 -52.1 127.6

Bonds of each atom but hydrogen, with their lengths:
C1: C5 138.3, C6 138.7, H15 107.9
C2: C10 146.2, C11 134.3, H13 108.2
F3: C5 134.2
C5: C1 138.3, F3 134.2, C14 138.3
C6: C1 138.7, H8 108.1, C10 140.1
N9: O12 123.0, O19 121.3, C20 150.2
C10: C2 146.2, C6 140.1, C16 140.1
C11: C2 134.3, C20 149.6, O21 135.8
O12: N9 123.0
C14: H4 108.0, C5 138.3, C16 138.9
C16: C10 140.1, C14 138.9, H22 107.7
O19: N9 121.3
C20: H7 108.2, N9 150.2, C11 149.6, H18 109.0
O21: C11 135.8, H17 96.7

Double bonds: C2=C11, N9=O12
Aromatic bonds: C1:C5, C1:C6, C5:C14, C6:C10, C10:C16, C14:C16

SMILES: O=[N+]([O-])C/C(O)=C/c1ccc(F)cc1

Atoms in the order of the SMILES: O12, N9, O19, C20, C11, O21, C2, C10, C6, C1, C5, F3, C14, C16


21
C7H8O4S2
C -160.8 211.4 -52.9
H 251.1 -378.8 -17.4
C 137.6 -29.9 24.6
H -188.5 285.7 21.9
H -53.5 169.7 210.1
H 104.3 -300.3 -82.4
S 43.9 28.5 -106.3
C -8.1 114.9 128.9
O -382.6 215.0 -130.4
O 346.5 -146.1 117.5
C 176.1 -301.7 -0.9
H 127.1 -315.6 95.0
C -49.4 126.8 -1.2
S 263.6 -148.3 0.9
C -285.2 132.4 -87.3
H -131.7 267.2 -142.1
H -458.8 159.5 -150.7
O -298.6 13.6 -78.8
C 99.6 24.2 144.3
H 148.9 0.1 237.3
O 318.6 -128.2 -129.7

Bonds of each atom but hydrogen, with their lengths:
C1: H4 109.0, C13 149.1, C15 151.3, H16 109.2
C3: S7 171.2, S14 174.5, C19 136.7
S7: C3 171.2, C13 171.5
C8: H5 108.0, C13 137.0, C19 141.6
O9: C15 134.8, H17 96.4
O10: S14 143.1
C11: H2 108.8, H6 108.6, H12 108.6, S14 176.6
C13: C1 149.1, S7 171.5, C8 137.0
S14: C3 174.5, O10 143.1, C11 176.6, O21 143.1
C15: C1 151.3, O9 134.8, O18 119.9
O18: C15 119.9
C19: C3 136.7, C8 141.6, H20 108.0
O21: S14 143.1

Double bonds: O10=S14, S14=O21, C15=O18
Aromatic bonds: C3:S7, C3:C19, S7:C13, C8:C13, C8:C19

SMILES: CS(=O)(=O)c1ccc(CC(=O)O)s1

Atoms in the order of the SMILES: C11, S14, O10, O21, C3, C19, C8, C13, C1, C15, O18, O9, S7


9
C3H3ClF2
H 116.2 -84.5 -70.1
C -92.6 -43.6 95.7
C 79.4 17.6 -75.0
C -35.6 45.2 15.1
H -176.1 -18.8 159.2
H -74.4 146.1 13.0
Cl -42.6 -207.9 110.4
F 43.9 44.3 -203.5
F 182.0 101.7 -44.7

Bonds of each atom but hydrogen, with their lengths:
C2: C4 132.8, H5 107.8, Cl7 172.4
C3: H1 108.6, C4 148.7, F8 136.0, F9 136.1
C4: C2 132.8, C3 148.7, H6 108.1
Cl7: C2 172.4
F8: C3 136.0
F9: C3 136.1

Double bond: C2=C4

SMILES: FC(F)/C=C\Cl

Atoms in the order of the SMILES: F9, C3, F8, C4, C2, Cl7


23
C8H12O2S
O 136.5 -134.8 -154.0
C -49.7 -46.1 144.1
H -5.0 -292.1 -26.4
H 337.6 103.9 -86.5
C -25.3 -313.0 78.4
C -30.5 6.5 2.0
C -267.4 339.0 -55.6
H -55.4 -70.4 -70.9
H -132.5 -318.0 96.7
H -290.4 352.6 -161.1
H 367.2 -41.6 8.3
H -155.2 -69.2 159.4
H 379.1 -49.7 -168.5
H -21.4 31.9 214.7
C 181.6 -42.3 -91.5
H -361.1 328.2 -1.3
C -112.2 125.2 -20.8
S 51.1 -189.4 184.9
C 326.3 -4.2 -85.6
O 107.7 41.4 -15.5
H 19.4 -408.5 104.7
H -217.5 428.8 -19.7
C -182.8 221.9 -35.8

Bonds of each atom but hydrogen, with their lengths:
O1: C15 120.4
C2: C6 152.7, H12 109.1, H14 108.9, S18 179.9
C5: H3 108.8, H9 108.9, S18 180.2, H21 108.7
C6: C2 152.7, H8 108.8, C17 145.9, O20 143.6
C7: H10 108.8, H16 108.8, H22 108.8, C23 145.8
C15: O1 120.4, C19 149.7, O20 135.1
C17: C6 145.9, C23 120.7
S18: C2 179.9, C5 180.2
C19: H4 108.7, H11 109.0, H13 108.3, C15 149.7
O20: C6 143.6, C15 135.1
C23: C7 145.8, C17 120.7

Double bond: O1=C15
Triple bond: C17#C23

SMILES: CC#C[C@H](CSC)OC(C)=O

Atoms in the order of the SMILES: C7, C23, C17, C6, C2, S18, C5, O20, C15, C19, O1


15
C7H4FNO2
C 159.6 25.7 -169.8
O 84.7 -142.3 206.8
C -84.3 49.6 -51.4
H -182.5 62.9 -8.8
N 62.5 87.8 -237.9
H -133.3 149.2 -235.2
F -165.7 -155.4 300.9
C -130.7 -49.8 228.1
C -56.3 98.6 -178.6
H 223.0 -77.3 8.5
C 142.5 -27.2 -42.8
O -192.3 51.1 229.6
H 255.2 18.0 -219.9
C -0.1 -75.9 152.3
C 17.7 -15.0 18.0

Bonds of each atom but hydrogen, with their lengths:
C1: N5 133.9, C11 138.6, H13 108.2
O2: C14 120.7
C3: H4 107.9, C9 139.2, C15 139.3
N5: C1 133.9, C9 133.2
F7: C8 133.0
C8: F7 133.0, O12 118.2, C14 153.2
C9: C3 139.2, N5 133.2, H6 108.1
C11: C1 138.6, H10 107.8, C15 139.4
O12: C8 118.2
C14: O2 120.7, C8 153.2, C15 148.5
C15: C3 139.3, C11 139.4, C14 148.5

Double bonds: O2=C14, C8=O12
Aromatic bonds: C1:N5, C1:C11, C3:C9, C3:C15, N5:C9, C11:C15

SMILES: O=C(F)C(=O)c1ccncc1

Atoms in the order of the SMILES: O12, C8, F7, C14, O2, C15, C11, C1, N5, C9, C3